## Conformers of Oc1c(C(F)F)ccc2ccccc12 (calculated, gas phase, atoms numbered as in the SMILES, hydrogens last, ±0.1 kcal/mol)

| conformer | shape | energy above the lowest (kcal/mol) |
| --- | --- | --- |
| 1 | H15-O1-C2-C3 20°; C2-C3-C4-F5 -48° | 0.00 |
| 2 | H15-O1-C2-C3 -177°; C2-C3-C4-F5 -111° | 1.43 |
| 3 | H15-O1-C2-C3 -178°; C2-C3-C4-F5 61° | 3.74 |